# Calculated geometry (gas phase, Å, at the energy minimum)

## COc1ccc(C[C@H](Br)CCO)cc1, C11H15BrO2

Rotational constants (GHz): 1.115, 0.201, 0.187

29
COc1ccc(C[C@H](Br)CCO)cc1
H 0.822 2.337 -1.180
H 2.933 0.968 -0.586
H -0.137 3.009 0.128
C 0.391 2.115 -0.202
C -3.322 -3.019 -1.653
C -0.566 0.958 -0.312
C -1.518 -0.894 -1.568
C -2.326 -1.223 -0.486
H -4.071 -3.777 -1.451
Br 2.570 3.465 1.018
C 2.425 0.690 0.340
H 1.123 1.618 1.774
H -3.646 -2.401 -2.491
H 4.056 -0.535 0.983
H -1.554 -1.460 -2.486
H -0.021 0.441 -2.314
H -2.375 -3.502 -1.904
C -1.389 0.609 0.764
H 3.364 -0.248 3.253
H -1.352 1.190 1.677
O -3.210 -2.255 -0.469
C -0.646 0.191 -1.466
C -2.256 -0.465 0.685
C 3.449 0.284 1.377
O 2.738 -0.133 2.537
H 4.106 1.125 1.607
H -2.893 -0.735 1.515
C 1.517 1.819 0.782
H 1.789 -0.172 0.127

## COc1ccc(C[C@H](Br)c2ccc(C)cc2)cc1, C16H17BrO

Rotational constants (GHz): 0.410, 0.207, 0.149

35
COc1ccc(C[C@H](Br)c2ccc(C)cc2)cc1
C -0.854 -2.569 -0.482
O 0.380 1.852 -3.803
H 1.367 2.672 3.655
C 0.020 0.837 -2.973
C 0.330 -1.509 1.486
H -1.454 0.180 3.825
H 0.554 1.808 4.958
H 1.208 -2.853 0.087
C -0.647 -0.045 3.140
C 0.440 0.831 3.050
H 0.766 -2.449 -2.661
H 2.218 -0.867 0.704
H -1.815 -2.463 0.023
H -1.856 -0.038 -0.300
H -0.394 2.681 3.763
H 2.316 1.177 2.077
C 1.413 -0.644 1.394
H -1.546 -1.870 2.469
C 0.248 -2.693 0.572
C -0.589 -1.387 -1.375
C 0.306 -1.493 -2.443
H -0.887 -3.490 -1.065
H 1.298 -0.481 -4.066
C 0.496 2.067 3.901
H 0.196 3.783 -4.312
H -1.293 3.070 -3.656
C -0.703 -1.196 2.372
C -0.207 3.115 -3.559
C 1.466 0.514 2.166
C -0.877 0.963 -1.917
C 0.611 -0.400 -3.236
H -1.348 1.908 -1.694
Br -0.047 -4.348 1.594
H 0.053 3.486 -2.566
C -1.168 -0.149 -1.128